Computed reaction thermochemistry (isolated molecules, 298.15 K, machine-learned potential, ±0.03 eV)

| reaction | type | heat of reaction (eV) |
| --- | --- | --- |
| C=CC=Nc1ccc(Cl)cc1 + Br = Clc1ccc(N=CCCBr)cc1 | addition of hydrogen bromide to the C=C bond | -0.565 |
| C=CC=Nc1ccc(Cl)cc1 + BrBr = Clc1ccc(N=CC(Br)CBr)cc1 | addition of bromine to the C=C bond | -1.060 |
| C=CC=Nc1ccc(Cl)cc1 + ClCl = C=CC=Nc1ccc(Cl)c(Cl)c1 + Cl | chlorination of the aromatic ring | -1.182 |
| C=CC=Nc1ccc(Cl)cc1 + [H][H] = C=CCNc1ccc(Cl)cc1 | hydrogenation of the C=N bond | -0.805 |
| CC(=O)Nc1cc(O)cc(F)n1 + ClCl = CC(=O)Nc1nc(F)cc(O)c1Cl + Cl | chlorination of the aromatic ring | -1.070 |
| CC(=O)Nc1cc(O)cc(F)n1 + ClCl = O=C(CCl)Nc1cc(O)cc(F)n1 + Cl | chlorination of a saturated carbon | -1.122 |
| CC(=O)Nc1cc(O)cc(F)n1 + O = CC(=O)O + Nc1cc(O)cc(F)n1 | hydrolysis of the C(=O)-N bond | 0.079 |
| CC(=O)Nc1cc(O)cc(F)n1 + ClCl = CC(=O)Nc1cc(O)c(Cl)c(F)n1 + Cl | chlorination of the aromatic ring | -1.135 |
| CC(C)(C)C1CCCC1O = CC(C)(C)C1C=CCC1 + O | loss of water | 0.359 |
| CC(C)(C)C1CCCC1O = CC(C)(C)C1=CCCC1 + O | loss of water | 0.274 |
| CC(C)(C)C1CCCC1O + C = CC + CC(C)C1CCCC1O | exchange of groups with methane | 0.175 |
| CC(C)(C)C1CCCC1O = CC(C)(C)C1CCCC1=O + [H][H] | loss of hydrogen from the alcohol | 0.497 |
| CSC1CN(Br)CCO1 + OO = CS(=O)C1CN(Br)CCO1 + O | oxidation of the sulfur atom with hydrogen peroxide | -2.228 |
| CSC1CN(Br)CCO1 + ClCl = CSC1CN(Br)CC(Cl)O1 + Cl | chlorination of a saturated carbon | -1.407 |
| CSC1CN(Br)CCO1 + ClCl = CSC1OCCN(Br)C1Cl + Cl | chlorination of a saturated carbon | -1.411 |
| FC(F)(F)c1cc(Cl)nc(Br)n1 + Cl = FC(F)(F)c1cc(Cl)nc(Cl)n1 + Br | exchange of bromine for chlorine | 0.006 |
| FC(F)(F)c1cc(Cl)nc(Br)n1 + ClCl = FC(F)(F)c1nc(Br)nc(Cl)c1Cl + Cl | chlorination of the aromatic ring | -0.950 |
| FC(F)(F)c1cc(Cl)nc(Br)n1 + O[N+](=O)[O-] = O=[N+]([O-])c1c(Cl)nc(Br)nc1C(F)(F)F + O | nitration of the aromatic ring with nitric acid | -0.605 |
| CCC=CCCl + O = CCCC(O)CCl | addition of water to the C=C bond | -0.516 |
| CCC=CCCl + ClCl = ClCC=CCCCl + Cl | chlorination of a saturated carbon | -1.229 |
| CCC=CCCl + C = C=CCC + CCCl | exchange of groups with methane | 0.179 |
| CCC=CCCl + Br = CCC(Br)CCCl | addition of hydrogen bromide to the C=C bond | -0.821 |
| CCc1cc(CCO)on1 + O[N+](=O)[O-] = CCc1noc(CCO)c1[N+](=O)[O-] + O | nitration of the aromatic ring with nitric acid | -1.177 |
| CCc1cc(CCO)on1 = C=Cc1cc(CC)no1 + O | loss of water | 0.322 |
| CCc1cc(CCO)on1 = CCc1cc(CC=O)on1 + [H][H] | loss of hydrogen from the alcohol | 0.842 |
| CCc1cc(CCO)on1 + C = CCc1cc(CC)on1 + CO | exchange of groups with methane | 0.264 |
| C=CCNc1cccc(OC)c1 + C = C=C + CCNc1cccc(OC)c1 | exchange of groups with methane | 0.189 |
| C=CCNc1cccc(OC)c1 + ClCl = C=CCNc1cccc(OC)c1Cl + Cl | chlorination of the aromatic ring | -1.245 |
| C=CCNc1cccc(OC)c1 + ClCl = C=CC(Cl)Nc1cccc(OC)c1 + Cl | chlorination of a saturated carbon | -1.419 |
| C=CCNc1cccc(OC)c1 + O = COc1cccc(NCCCO)c1 | addition of water to the C=C bond | -0.436 |